Conformers (computed, gas phase, atoms numbered as in the SMILES, hydrogens last, ±0.004 eV)

N#CC[C@@H]1CCC=C[C@@H]1C(F)(F)F

| conformer | shape | relative energy (eV) |
| --- | --- | --- |
| 1 | C2-C3-C4-C5 -53°; C8-C9-C10-F11 -174° | 0.000 |
| 2 | C2-C3-C4-C5 -64°; C8-C9-C10-F11 -73° | 0.045 |
| 3 | C2-C3-C4-C5 -174°; C8-C9-C10-F11 169° | 0.060 |
| 4 | C2-C3-C4-C5 -151°; C8-C9-C10-F11 -178° | 0.127 |
| 5 | C2-C3-C4-C5 66°; C8-C9-C10-F11 -56° | 0.130 |

N#CC[C@@H]1CCC=C[C@@H]1C(F)F

| conformer | shape | relative energy (eV) |
| --- | --- | --- |
| 1 | C2-C3-C4-C5 -52°; C8-C9-C10-F11 -55° | 0.000 |
| 2 | C2-C3-C4-C5 -66°; C8-C9-C10-F11 53° | 0.010 |
| 3 | C2-C3-C4-C5 -172°; C8-C9-C10-F11 165° | 0.042 |
| 4 | C2-C3-C4-C5 46°; C8-C9-C10-F11 46° | 0.052 |
| 5 | C2-C3-C4-C5 74°; C8-C9-C10-F11 -180° | 0.068 |

N#CC[C@@H]1CCC=C[C@@H]1C=O

| conformer | shape | relative energy (eV) |
| --- | --- | --- |
| 1 | C2-C3-C4-C5 177°; C8-C9-C10-O11 -116° | 0.000 |
| 2 | C2-C3-C4-C5 -67°; C8-C9-C10-O11 -120° | 0.030 |
| 3 | C2-C3-C4-C5 -52°; C8-C9-C10-O11 -142° | 0.033 |
| 4 | C2-C3-C4-C5 -55°; C8-C9-C10-O11 -1° | 0.045 |
| 5 | C2-C3-C4-C5 -63°; C8-C9-C10-O11 127° | 0.055 |

N#CC[C@@H]1CCC=C[C@@H]1CN

| conformer | shape | relative energy (eV) |
| --- | --- | --- |
| 1 | C2-C3-C4-C5 -177°; C8-C9-C10-N11 -68°; C9-C10-N11-H24 60° | 0.000 |
| 2 | C2-C3-C4-C5 -51°; C8-C9-C10-N11 -176°; C9-C10-N11-H24 -180° | 0.005 |
| 3 | C2-C3-C4-C5 -177°; C8-C9-C10-N11 167°; C9-C10-N11-H24 -175° | 0.040 |
| 4 | C2-C3-C4-C5 -54°; C8-C9-C10-N11 66°; C9-C10-N11-H24 -174° | 0.044 |
| 5 | C2-C3-C4-C5 -54°; C8-C9-C10-N11 177°; C9-C10-N11-H24 -57° | 0.064 |

N#CC[C@@H]1CCC=C[C@H]1CO

| conformer | shape | relative energy (eV) |
| --- | --- | --- |
| 1 | C2-C3-C4-C5 64°; C8-C9-C10-O11 66°; C9-C10-O11-H24 -55° | 0.000 |
| 2 | C2-C3-C4-C5 -60°; C8-C9-C10-O11 65°; C9-C10-O11-H24 -53° | 0.026 |
| 3 | C2-C3-C4-C5 -172°; C8-C9-C10-O11 -175°; C9-C10-O11-H24 62° | 0.029 |
| 4 | C2-C3-C4-C5 -172°; C8-C9-C10-O11 61°; C9-C10-O11-H24 -57° | 0.038 |
| 5 | C2-C3-C4-C5 61°; C8-C9-C10-O11 -173°; C9-C10-O11-H24 169° | 0.043 |

N#CC[C@@H]1CCC=C[C@H]1Cc1ccccc1

| conformer | shape | relative energy (eV) |
| --- | --- | --- |
| 1 | C2-C3-C4-C5 -54°; C8-C9-C10-C11 -172°; C9-C10-C11-C12 73° | 0.000 |
| 2 | C2-C3-C4-C5 67°; C8-C9-C10-C11 -174°; C9-C10-C11-C12 60° | 0.012 |
| 3 | C2-C3-C4-C5 66°; C8-C9-C10-C11 -64°; C9-C10-C11-C12 -68° | 0.014 |
| 4 | C2-C3-C4-C5 66°; C8-C9-C10-C11 77°; C9-C10-C11-C12 116° | 0.026 |
| 5 | C2-C3-C4-C5 -63°; C8-C9-C10-C11 -64°; C9-C10-C11-C12 -71° | 0.033 |